# Heats of reaction (computed, isolated molecules, 298.15 K, ±3 kJ/mol)

reaction: reaction enthalpy (kJ/mol)
CC(=O)c1ccnc(CN)n1 + O[N+](=O)[O-] → CC(=O)c1nc(CN)ncc1[N+](=O)[O-] + O: -84.9
CC(=O)c1ccnc(CN)n1 + O → CC(O)(O)c1ccnc(CN)n1: -22.1
CC(=O)c1ccnc(CN)n1 + C#N → CC(O)(C#N)c1ccnc(CN)n1: -43.0
CC(=O)c1ccnc(CN)n1 + O[N+](=O)[O-] → CC(=O)c1cc([N+](=O)[O-])nc(CN)n1 + O: -108.5